Calculated vibrations (isolated molecules, harmonic)

C[Si](C)(CC(=O)Oc1cccnn1)[C@@H]1C[C@]2(NO)O[C@@H](O)C[C@@H]12, C14H21N3O5Si

Harmonic vibrations (cm^-1): 10, 27, 34, 46, 59, 64, 79, 93, 95, 113, 138, 158, 162, 170, 174, 184, 204, 226, 248, 252, 279, 315, 315, 352, 377, 389, 430, 442, 451, 490, 510, 528, 554, 593, 611, 620, 635, 640, 682, 688, 695, 715, 723, 752, 754, 762, 775, 794, 801, 828, 837, 849, 860, 868, 880, 905, 924, 928, 950, 956, 976, 1011, 1019, 1030, 1038, 1066, 1072, 1095, 1103, 1112, 1117, 1129, 1154, 1163, 1184, 1194, 1212, 1232, 1234, 1241, 1256, 1270, 1287, 1291, 1292, 1297, 1321, 1331, 1343, 1372, 1424, 1438, 1452, 1459, 1462, 1467, 1469, 1471, 1473, 1489, 1499, 1541, 1608, 1625, 1815, 3020, 3026, 3028, 3071, 3072, 3081, 3082, 3109, 3111, 3113, 3114, 3126, 3142, 3143, 3153, 3201, 3214, 3227, 3478, 3704, 3793
Zero-point energy: 921.9 kJ/mol
Entropy at 298.15 K (vibrations below 60 cm^-1 counted as 60): 678.9 J/(mol K)
Rotational constants (GHz): 0.305, 0.205, 0.142

OC[C@@H](Cl)c1ccc(S)cn1, C7H8ClNOS

Harmonic vibrations (cm^-1): 27, 71, 124, 138, 174, 205, 208, 283, 332, 371, 403, 430, 471, 522, 598, 646, 659, 754, 798, 836, 858, 925, 941, 988, 995, 1042, 1085, 1100, 1143, 1160, 1200, 1226, 1250, 1270, 1327, 1364, 1392, 1414, 1440, 1505, 1513, 1600, 1631, 2714, 3043, 3095, 3126, 3169, 3188, 3210, 3757
Zero-point energy: 369.2 kJ/mol
Entropy at 298.15 K (vibrations below 60 cm^-1 counted as 60): 435.7 J/(mol K)
Rotational constants (GHz): 1.693, 0.429, 0.357

C=C[C@@H](C=O)/C=C/O, C6H8O2

Harmonic vibrations (cm^-1): 68, 83, 92, 162, 180, 295, 347, 367, 416, 455, 553, 692, 714, 822, 832, 949, 960, 975, 1023, 1035, 1080, 1138, 1187, 1247, 1280, 1305, 1322, 1342, 1401, 1416, 1459, 1686, 1724, 1781, 2931, 2984, 3145, 3157, 3163, 3210, 3241, 3819
Zero-point energy: 335.2 kJ/mol
Entropy at 298.15 K (vibrations below 60 cm^-1 counted as 60): 390.5 J/(mol K)
Rotational constants (GHz): 2.339, 1.476, 0.950

CC(=O)NCC(=O)Nc1cccc(N(C)C)c1, C12H17N3O2

Harmonic vibrations (cm^-1): 22, 37, 50, 59, 71, 87, 104, 122, 133, 174, 196, 219, 243, 274, 286, 300, 360, 370, 418, 441, 449, 465, 498, 526, 553, 604, 633, 637, 666, 699, 725, 765, 783, 803, 861, 867, 888, 918, 971, 975, 996, 1005, 1024, 1051, 1064, 1087, 1116, 1126, 1134, 1155, 1187, 1196, 1240, 1269, 1276, 1308, 1314, 1342, 1362, 1381, 1386, 1410, 1450, 1470, 1478, 1479, 1494, 1495, 1497, 1507, 1520, 1532, 1539, 1561, 1604, 1641, 1668, 1720, 1750, 2982, 2990, 3060, 3077, 3086, 3092, 3133, 3142, 3142, 3156, 3157, 3178, 3195, 3228, 3281, 3480, 3663
Zero-point energy: 748.4 kJ/mol
Entropy at 298.15 K (vibrations below 60 cm^-1 counted as 60): 567.0 J/(mol K)
Rotational constants (GHz): 0.981, 0.224, 0.192